# Bond lengths and angles of C[C@@H]1C[C@H](S(C)(=O)=O)CC[C@H]1C(C)(C)C, calculated (isolated molecules, atoms numbered as in the SMILES, hydrogens last)

{"bond": "C1-C2", "length_angstrom": 1.527}
{"bond": "C2-C3", "length_angstrom": 1.533}
{"bond": "C3-C4", "length_angstrom": 1.522}
{"bond": "C4-S5", "length_angstrom": 1.786}
{"bond": "S5-C6", "length_angstrom": 1.769}
{"bond": "S5=O7", "length_angstrom": 1.436}
{"bond": "S5=O8", "length_angstrom": 1.436}
{"bond": "C4-C9", "length_angstrom": 1.518}
{"bond": "C9-C10", "length_angstrom": 1.525}
{"bond": "C10-C11", "length_angstrom": 1.536}
{"bond": "C11-C12", "length_angstrom": 1.562}
{"bond": "C12-C13", "length_angstrom": 1.533}
{"bond": "C12-C14", "length_angstrom": 1.530}
{"bond": "C12-C15", "length_angstrom": 1.534}
{"bond": "C11-C2", "length_angstrom": 1.546}
{"bond": "C1-H16", "length_angstrom": 1.091}
{"bond": "C1-H17", "length_angstrom": 1.090}
{"bond": "C1-H18", "length_angstrom": 1.086}
{"bond": "C2-H19", "length_angstrom": 1.096}
{"bond": "C3-H20", "length_angstrom": 1.094}
{"bond": "C3-H21", "length_angstrom": 1.090}
{"bond": "C4-H22", "length_angstrom": 1.094}
{"bond": "C6-H23", "length_angstrom": 1.087}
{"bond": "C6-H24", "length_angstrom": 1.085}
{"bond": "C6-H25", "length_angstrom": 1.087}
{"bond": "C9-H26", "length_angstrom": 1.091}
{"bond": "C9-H27", "length_angstrom": 1.092}
{"bond": "C10-H28", "length_angstrom": 1.087}
{"bond": "C10-H29", "length_angstrom": 1.096}
{"bond": "C11-H30", "length_angstrom": 1.099}
{"bond": "C13-H31", "length_angstrom": 1.091}
{"bond": "C13-H32", "length_angstrom": 1.084}
{"bond": "C13-H33", "length_angstrom": 1.091}
{"bond": "C14-H34", "length_angstrom": 1.091}
{"bond": "C14-H35", "length_angstrom": 1.091}
{"bond": "C14-H36", "length_angstrom": 1.089}
{"bond": "C15-H37", "length_angstrom": 1.089}
{"bond": "C15-H38", "length_angstrom": 1.090}
{"bond": "C15-H39", "length_angstrom": 1.092}

{"angle": "C1-C2-C3", "value_degrees": 106.9}
{"angle": "C1-C2-C11", "value_degrees": 116.2}
{"angle": "C3-C2-C11", "value_degrees": 110.5}
{"angle": "C2-C3-C4", "value_degrees": 112.2}
{"angle": "C3-C4-S5", "value_degrees": 108.0}
{"angle": "C3-C4-C9", "value_degrees": 110.2}
{"angle": "S5-C4-C9", "value_degrees": 112.5}
{"angle": "C4-S5-C6", "value_degrees": 104.6}
{"angle": "C4-S5-O7", "value_degrees": 107.9}
{"angle": "C4-S5-O8", "value_degrees": 108.5}
{"angle": "C6-S5-O7", "value_degrees": 107.3}
{"angle": "C6-S5-O8", "value_degrees": 107.8}
{"angle": "O7-S5-O8", "value_degrees": 119.8}
{"angle": "C4-C9-C10", "value_degrees": 110.4}